Bond lengths and angles, calculated (isolated molecules, atoms numbered as in the SMILES, hydrogens last)

CN(C)CC(C)(C)[C@]1(F)[C@H](N(C)C)S[C@]2(C#N)C[C@H]12

| bond | length (Å) |
| --- | --- |
| C1-N2 | 1.453 |
| N2-C3 | 1.455 |
| N2-C4 | 1.462 |
| C4-C5 | 1.546 |
| C5-C6 | 1.533 |
| C5-C7 | 1.526 |
| C5-C8 | 1.549 |
| C8-F9 | 1.417 |
| C8-C10 | 1.560 |
| C10-N11 | 1.443 |
| N11-C12 | 1.454 |
| N11-C13 | 1.459 |
| C10-S14 | 1.865 |
| S14-C15 | 1.793 |
| C15-C16 | 1.436 |
| C16#N17 | 1.158 |
| C15-C18 | 1.510 |
| C18-C19 | 1.498 |
| C19-C8 | 1.508 |
| C19-C15 | 1.510 |

| angle | value (degrees) |
| --- | --- |
| C1-N2-C3 | 109.7 |
| C1-N2-C4 | 112.4 |
| C3-N2-C4 | 111.1 |
| N2-C4-C5 | 116.6 |
| C4-C5-C6 | 105.8 |
| C4-C5-C7 | 110.1 |
| C4-C5-C8 | 109.9 |
| C6-C5-C7 | 109.3 |
| C6-C5-C8 | 109.4 |
| C7-C5-C8 | 112.2 |
| C5-C8-F9 | 105.3 |
| C5-C8-C10 | 116.9 |
| C5-C8-C19 | 117.5 |
| F9-C8-C10 | 101.6 |

CN(C)CC(C)(C)[C@H]1OCC[C@@]2(NO)CCC[C@@H]12

| bond | length (Å) |
| --- | --- |
| C1-N2 | 1.457 |
| N2-C3 | 1.459 |
| N2-C4 | 1.470 |
| C4-C5 | 1.543 |
| C5-C6 | 1.533 |
| C5-C7 | 1.530 |
| C5-C8 | 1.527 |
| C8-O9 | 1.423 |
| O9-C10 | 1.420 |
| C10-C11 | 1.524 |
| C11-C12 | 1.533 |
| C12-N13 | 1.469 |
| N13-O14 | 1.439 |
| C12-C15 | 1.527 |
| C15-C16 | 1.540 |
| C16-C17 | 1.553 |
| C17-C18 | 1.533 |
| C18-C8 | 1.523 |
| C18-C12 | 1.535 |

| angle | value (degrees) |
| --- | --- |
| C1-N2-C3 | 108.8 |
| C1-N2-C4 | 112.3 |
| C3-N2-C4 | 108.8 |
| N2-C4-C5 | 117.9 |
| C4-C5-C6 | 113.1 |
| C4-C5-C7 | 107.1 |
| C4-C5-C8 | 108.3 |
| C6-C5-C7 | 107.0 |
| C6-C5-C8 | 108.6 |
| C7-C5-C8 | 112.8 |
| C5-C8-O9 | 110.1 |
| C5-C8-C18 | 117.8 |
| O9-C8-C18 | 109.6 |
| C8-O9-C10 | 109.4 |

CN(C)CC(C)(C)n1cncn1

| bond | length (Å) |
| --- | --- |
| C1-N2 | 1.453 |
| N2-C3 | 1.456 |
| N2-C4 | 1.457 |
| C4-C5 | 1.536 |
| C5-C6 | 1.520 |
| C5-C7 | 1.522 |
| C5-N8 | 1.467 |
| N8:C9 | 1.343 |
| C9:N10 | 1.322 |
| N10:C11 | 1.356 |
| C11:N12 | 1.322 |
| N12:N8 | 1.354 |

| angle | value (degrees) |
| --- | --- |
| C1-N2-C3 | 110.0 |
| C1-N2-C4 | 111.9 |
| C3-N2-C4 | 112.0 |
| N2-C4-C5 | 112.9 |
| C4-C5-C6 | 110.2 |
| C4-C5-C7 | 109.7 |
| C4-C5-N8 | 108.5 |
| C6-C5-C7 | 110.7 |
| C6-C5-N8 | 109.0 |
| C7-C5-N8 | 108.6 |
| C5-N8-C9 | 130.0 |
| C5-N8-N12 | 120.3 |
| C9-N8-N12 | 109.3 |
| N8-C9-N10 | 110.8 |

CN(C)C[C@](C)(COC(F)(F)F)c1nnc(C(=O)O)nc1C(N)=O

| bond | length (Å) |
| --- | --- |
| C1-N2 | 1.454 |
| N2-C3 | 1.453 |
| N2-C4 | 1.458 |
| C4-C5 | 1.552 |
| C5-C6 | 1.537 |
| C5-C7 | 1.537 |
| C7-O8 | 1.441 |
| O8-C9 | 1.336 |
| C9-F10 | 1.339 |
| C9-F11 | 1.321 |
| C9-F12 | 1.338 |
| C5-C13 | 1.518 |
| C13:N14 | 1.327 |
| N14:N15 | 1.335 |
| N15:C16 | 1.317 |
| C16-C17 | 1.512 |
| C17=O18 | 1.195 |
| C17-O19 | 1.335 |
| C16:N20 | 1.335 |
| N20:C21 | 1.318 |
| C21-C22 | 1.513 |
| C22-N23 | 1.348 |
| C22=O24 | 1.217 |
| C21:C13 | 1.428 |

| angle | value (degrees) |
| --- | --- |
| C1-N2-C3 | 110.7 |
| C1-N2-C4 | 110.2 |
| C3-N2-C4 | 112.7 |
| N2-C4-C5 | 113.9 |
| C4-C5-C6 | 110.0 |
| C4-C5-C7 | 110.8 |
| C4-C5-C13 | 110.8 |
| C6-C5-C7 | 107.5 |
| C6-C5-C13 | 109.8 |
| C7-C5-C13 | 107.9 |
| C5-C7-O8 | 106.5 |
| C7-O8-C9 | 114.8 |
| O8-C9-F10 | 112.6 |
| O8-C9-F11 | 108.4 |